Relaxed molecules: computed positions (nm); atoms in the order of the SMILES, hydrogens last

Positions:
N1 0.4905 -0.0503 0.1237
C2 0.4092 -0.0572 0.0419
C3 0.3046 -0.0628 -0.0599
C4 0.1970 0.0421 -0.0345
C5 0.0909 0.0406 -0.1421
O6 0.1013 -0.0284 -0.2411
C7 -0.0314 0.1266 -0.1173
C8 -0.1245 0.0543 -0.0228
C9 -0.1909 -0.0607 -0.0657
C10 -0.2745 -0.1308 0.0201
C11 -0.2912 -0.0855 0.1504
Cl12 -0.3954 -0.1722 0.2579
C13 -0.2260 0.0283 0.1955
C14 -0.1426 0.0975 0.1082
H15 0.2607 -0.1625 -0.0601
H16 0.3494 -0.0480 -0.1580
H17 0.1490 0.0269 0.0623
H18 0.2406 0.1422 -0.0315
H19 -0.0796 0.1442 -0.2131
H20 -0.0017 0.2221 -0.0738
H21 -0.1769 -0.0957 -0.1672
H22 -0.3263 -0.2195 -0.0131
H23 -0.2404 0.0621 0.2970
H24 -0.0919 0.1865 0.1430

SMILES: N#CCCC(=O)Cc1ccc(Cl)cc1

---

Positions:
Br1 -0.4700 -0.0881 -0.5293
C2 -0.3737 0.0373 -0.4280
C3 -0.2854 0.0016 -0.3343
C4 -0.2112 0.1001 -0.2583
C5 -0.1200 0.0733 -0.1624
C6 -0.0814 -0.0582 -0.1161
C7 0.0151 -0.0793 -0.0257
O8 0.0905 0.0234 0.0227
C9 0.1514 0.0051 0.1447
C10 0.0946 -0.0715 0.2457
C11 0.1612 -0.0828 0.3675
C12 0.2820 -0.0177 0.3883
C13 0.3368 0.0597 0.2864
C14 0.2720 0.0712 0.1643
H15 -0.3961 0.1398 -0.4534
H16 -0.2687 -0.1036 -0.3153
H17 -0.2309 0.2039 -0.2822
H18 -0.0705 0.1568 -0.1147
H19 -0.1309 -0.1461 -0.1547
H20 0.0424 -0.1781 0.0092
H21 -0.0011 -0.1194 0.2307
H22 0.1172 -0.1420 0.4465
H23 0.3329 -0.0268 0.4832
H24 0.4308 0.1109 0.3018
H25 0.3131 0.1302 0.0837

SMILES: Br/C=C/C=C\C=C/Oc1ccccc1

---

Positions:
O1 0.1872 -0.1983 0.1266
C2 0.1465 -0.0844 0.1286
C3 0.1137 -0.0044 0.0046
C4 0.1421 -0.0847 -0.1223
O5 0.2785 -0.1185 -0.1336
C6 -0.0300 0.0408 0.0114
C7 -0.0658 0.1743 -0.0043
C8 -0.2001 0.2095 0.0012
N9 -0.2991 0.1221 0.0210
C10 -0.2640 -0.0059 0.0359
C11 -0.1327 -0.0510 0.0322
H12 0.1298 -0.0326 0.2245
H13 0.1784 0.0838 0.0059
H14 0.1171 -0.0243 -0.2093
H15 0.0788 -0.1738 -0.1235
H16 0.2962 -0.1839 -0.0654
H17 0.0095 0.2502 -0.0206
H18 -0.2298 0.3129 -0.0107
H19 -0.3451 -0.0757 0.0519
H20 -0.1114 -0.1563 0.0456

SMILES: O=C[C@@H](CO)c1ccncc1

---

Positions:
C1 -0.1230 -0.0871 -0.0280
C2 -0.0082 0.0098 -0.0028
C3 -0.0433 0.1059 0.1114
C4 0.0227 0.0905 -0.1296
C5 0.1165 -0.0623 0.0360
O6 0.1174 -0.1879 0.0434
O7 0.2348 -0.2485 0.0796
H8 -0.0994 -0.1561 -0.1088
H9 -0.2119 -0.0305 -0.0559
H10 -0.1457 -0.1456 0.0608
H11 0.0383 0.1755 0.1311
H12 -0.1314 0.1640 0.0838
H13 -0.0653 0.0515 0.2031
H14 0.0483 0.0247 -0.2124
H15 0.1054 0.1595 -0.1133
H16 -0.0652 0.1487 -0.1575
H17 0.2098 -0.0117 0.0593

SMILES: CC(C)(C)/C=[O+]/[O-]

---

Positions:
Si1 -0.0910 -0.1898 -0.1312
C2 0.0004 -0.0489 -0.0457
N3 0.1346 -0.0494 -0.0602
C4 0.2057 0.0439 0.0028
C5 0.1492 0.1429 0.0824
C6 0.0113 0.1466 0.0956
C7 -0.0642 0.0489 0.0313
S8 -0.2414 0.0481 0.0389
H9 -0.1948 -0.1374 -0.2222
H10 -0.1555 -0.2760 -0.0305
H11 0.0086 -0.2663 -0.2077
H12 0.3130 0.0391 -0.0110
H13 0.2118 0.2160 0.1316
H14 -0.0371 0.2236 0.1540
H15 -0.2508 0.0592 0.1719

SMILES: [SiH3]c1ncccc1S

---

Positions:
C1 0.0408 0.0450 0.5236
C2 -0.0464 -0.0074 0.4126
O3 -0.1497 -0.0677 0.4325
N4 0.0011 0.0159 0.2854
C5 -0.0643 -0.0294 0.1721
C6 -0.0205 -0.0086 0.0467
C7 -0.0939 -0.0588 -0.0670
C8 -0.0617 -0.0458 -0.1979
C9 0.0561 0.0228 -0.2452
C10 0.0947 0.0404 -0.3734
C11 0.0216 -0.0084 -0.4912
O12 -0.0821 -0.0703 -0.4935
O13 0.0868 0.0255 -0.6049
H14 0.1084 0.1236 0.4907
H15 0.0996 -0.0375 0.5635
H16 -0.0230 0.0825 0.6032
H17 0.0869 0.0670 0.2748
H18 -0.1553 -0.0835 0.1939
H19 0.0713 0.0464 0.0313
H20 -0.1849 -0.1128 -0.0433
H21 -0.1269 -0.0888 -0.2722
H22 0.1218 0.0653 -0.1703
H23 0.1860 0.0941 -0.3945
H24 0.0334 -0.0095 -0.6773

SMILES: CC(=O)N/C=C/C=C\C=C/C(=O)O

---

Positions:
C1 -0.2487 0.1284 -0.1312
C2 -0.1294 0.1071 -0.0744
C3 -0.0880 -0.0278 -0.0367
C4 0.0292 -0.0606 0.0195
C5 0.0673 -0.2003 0.0566
C6 0.1889 -0.2475 -0.0209
O7 0.2235 -0.3762 0.0282
C8 -0.0349 0.2217 -0.0482
C9 -0.0129 0.2486 0.0986
O10 0.0936 0.2474 0.1547
O11 -0.1280 0.2773 0.1621
H12 -0.3165 0.0463 -0.1500
H13 -0.2811 0.2276 -0.1593
H14 -0.1604 -0.1063 -0.0562
H15 0.1026 0.0164 0.0403
H16 0.0918 -0.2055 0.1630
H17 -0.0155 -0.2688 0.0385
H18 0.1653 -0.2516 -0.1276
H19 0.2714 -0.1770 -0.0068
H20 0.2997 -0.4078 -0.0204
H21 0.0628 0.2029 -0.0921
H22 -0.0761 0.3125 -0.0923
H23 -0.1047 0.2932 0.2545

SMILES: C=C(/C=C/CCO)CC(=O)O

---

Positions:
C1 -0.0510 0.2112 -0.1736
N2 0.0713 0.1344 -0.1937
C3 0.0959 0.0373 -0.1146
C4 0.0145 -0.0086 -0.0023
C5 0.0517 -0.1128 0.0730
C6 -0.0326 -0.1572 0.1859
O7 -0.1367 -0.1070 0.2198
O8 0.0216 -0.2634 0.2489
H9 -0.0531 0.2581 -0.0752
H10 -0.0557 0.2893 -0.2488
H11 -0.1397 0.1484 -0.1836
H12 0.1879 -0.0181 -0.1323
H13 -0.0783 0.0418 0.0217
H14 0.1431 -0.1674 0.0542
H15 -0.0389 -0.2862 0.3206

SMILES: C/N=C\C=C\C(=O)O